**Calculated isomers (gas phase, 298.15 K)**

**C14H16O (±0.03 eV)**

{"isomer": "C=Cc1ccoc1C#CC1CCCCC1", "enthalpy_above_the_lowest_of_these_ev": 1.980}
{"isomer": "C#Cc1cccc(C(C)(C)C)c1C(C)=O", "enthalpy_above_the_lowest_of_these_ev": 1.251}
{"isomer": "CC(C)c1cocc1Cc1ccccc1", "enthalpy_above_the_lowest_of_these_ev": 0.046}
{"isomer": "CC(C)(C)c1cocc1-c1ccccc1", "enthalpy_above_the_lowest_of_these_ev": 0.000}

**C2H4N2O (±0.011 eV)**

{"isomer": "NCC#[N+][O-]", "enthalpy_above_the_lowest_of_these_ev": 2.857}
{"isomer": "COC=[N+]=[N-]", "enthalpy_above_the_lowest_of_these_ev": 2.837}
{"isomer": "CC(O)=[N+]=[N-]", "enthalpy_above_the_lowest_of_these_ev": 2.253}
{"isomer": "[N-]=[N+]=CCO", "enthalpy_above_the_lowest_of_these_ev": 2.082}
{"isomer": "N/N=C\\C=O", "enthalpy_above_the_lowest_of_these_ev": 1.511}
{"isomer": "N=C=NCO", "enthalpy_above_the_lowest_of_these_ev": 1.013}
{"isomer": "NCN=C=O", "enthalpy_above_the_lowest_of_these_ev": 0.176}
{"isomer": "N=CC(N)=O", "enthalpy_above_the_lowest_of_these_ev": 0.000}

**C12H14S (±0.02 eV)**

{"isomer": "C=C(C)[C@@H]1C[C@@H]1/C=C/c1cccs1", "enthalpy_above_the_lowest_of_these_ev": 0.986}
{"isomer": "C=C(C)c1cccc(/C=C\\SC)c1", "enthalpy_above_the_lowest_of_these_ev": 0.028}
{"isomer": "C=C(/C=C/SC)c1ccc(C)cc1", "enthalpy_above_the_lowest_of_these_ev": 0.000}